Reaction enthalpies from bond strengths (calculated, isolated molecules, 298.15 K, bond dissociation enthalpies in kJ/mol, machine-learned potential, ±2 kJ/mol):

O=CCCCc1ccncc1 + S (hydrogen sulfide) → O=CCCCS + c1ccncc1 (pyridine): ΔH 29 kJ/mol
  broken: C-C in O=CCCCc1ccncc1 432, S-H in S (hydrogen sulfide) 380
  formed: C-S in O=CCCCS 315, C-H in c1ccncc1 (pyridine) 468